Proton affinities of c1coc(-c2cc[nH]n2)c1 (computed, gas phase, 298.15 K, from a machine-learned potential, ±2 kJ/mol):

{"ion_formed": "c1coc(-c2cc[nH][nH+]2)c1", "atom": "N", "proton_affinity_kj_per_mol": 918.6}